## Conformers (computed, isolated molecules, atoms numbered as in the SMILES, hydrogens last, machine-learned potential, ±0.1 kcal/mol)

### C=C/C=C(/C)[N+](=O)[O-]

conformer,shape,ΔE (kcal/mol)
1,C1-C2-C3-C4 179°; C3-C4-N6-O7 22°,0.00
2,C1-C2-C3-C4 42°; C3-C4-N6-O7 73°,4.48

### C=C/C=C(\C)[N+](=O)[O-]

conformer,shape,ΔE (kcal/mol)
1,C1-C2-C3-C4 -180°; C3-C4-N6-O7 0°,0.00
2,C1-C2-C3-C4 41°; C3-C4-N6-O7 177°,3.30

### NS(=O)(=O)c1nc(Cl)n[nH]1

conformer,shape,ΔE (kcal/mol)
1,H11-N1-S2-O3 47°; N1-S2-C5-N6 1°,0.00
2,H11-N1-S2-O3 -2°; N1-S2-C5-N6 -62°,0.04
3,H11-N1-S2-O3 2°; N1-S2-C5-N6 -177°,2.40

### O/N=C/[C@@H]1CC[C@@H]2CC[C@@H](/N=C/C[C@@]3(S)CCOC3)O[C@H]2C1

conformer,shape,ΔE (kcal/mol)
1,H23-O1-N2-C3 -179°; N2-C3-C4-C5 128°; C9-C10-N11-C12 123°; N11-C12-C13-C14 -2°; C12-C13-C14-S15 65°; C3 on C4 axial; C8 on C7 equatorial; O20 on C21 equatorial; C6 on C7 equatorial; N11 on C10 equatorial; C22 on C21 equatorial,0.00
2,H23-O1-N2-C3 -180°; N2-C3-C4-C5 129°; C9-C10-N11-C12 116°; N11-C12-C13-C14 -100°; C12-C13-C14-S15 -62°; C3 on C4 axial; C8 on C7 equatorial; O20 on C21 equatorial; C6 on C7 equatorial; N11 on C10 equatorial; C22 on C21 equatorial,1.15
3,H23-O1-N2-C3 180°; N2-C3-C4-C5 -8°; C9-C10-N11-C12 121°; N11-C12-C13-C14 95°; C12-C13-C14-S15 -71°; C3 on C4 axial; C8 on C7 equatorial; O20 on C21 equatorial; C6 on C7 equatorial; N11 on C10 equatorial; C22 on C21 equatorial,1.20
4,H23-O1-N2-C3 -180°; N2-C3-C4-C5 -6°; C9-C10-N11-C12 118°; N11-C12-C13-C14 122°; C12-C13-C14-S15 -57°; C3 on C4 axial; C8 on C7 equatorial; O20 on C21 equatorial; C6 on C7 equatorial; N11 on C10 equatorial; C22 on C21 equatorial,1.94
5,H23-O1-N2-C3 -180°; N2-C3-C4-C5 127°; C9-C10-N11-C12 -127°; N11-C12-C13-C14 97°; C12-C13-C14-S15 179°; C3 on C4 axial; C8 on C7 equatorial; O20 on C21 equatorial; C6 on C7 equatorial; N11 on C10 equatorial; C22 on C21 equatorial,2.29